## Bond dissociation enthalpy by substituent (calculated, gas phase, 298.15 K, ±2 kJ/mol)

substituent      molecule                          product                                    bond dissociation enthalpy (kJ/mol)
isopropyl        CC(C)CS(=O)(=O)NCS(C)(=O)=O       CC(C)[CH]S(=O)(=O)NCS(C)(=O)=O + [H]       416.3
amino            CS(=O)(=O)CNS(=O)(=O)CN           CS(=O)(=O)CNS(=O)(=O)[CH]N + [H]           382.6
methylthio       CSCS(=O)(=O)NCS(C)(=O)=O          CS[CH]S(=O)(=O)NCS(C)(=O)=O + [H]          395.5
ethynyl          C#CCS(=O)(=O)NCS(C)(=O)=O         C#C[CH]S(=O)(=O)NCS(C)(=O)=O + [H]         383.7
H                CS(=O)(=O)CNS(C)(=O)=O            [CH2]S(=O)(=O)NCS(C)(=O)=O + [H]           435.7
hydroxy          CS(=O)(=O)CNS(=O)(=O)CO           CS(=O)(=O)CNS(=O)(=O)[CH]O + [H]           391.5
acetoxy          CC(=O)OCS(=O)(=O)NCS(C)(=O)=O     CC(=O)O[CH]S(=O)(=O)NCS(C)(=O)=O + [H]     415.4
ethyl            CCCS(=O)(=O)NCS(C)(=O)=O          CC[CH]S(=O)(=O)NCS(C)(=O)=O + [H]          420.4
carboxy          CS(=O)(=O)CNS(=O)(=O)CC(=O)O      CS(=O)(=O)CNS(=O)(=O)[CH]C(=O)O + [H]      412.4
carbamoyl        CS(=O)(=O)CNS(=O)(=O)CC(N)=O      CS(=O)(=O)CNS(=O)(=O)[CH]C(N)=O + [H]      409.4
mercapto         CS(=O)(=O)CNS(=O)(=O)CS           CS(=O)(=O)CNS(=O)(=O)[CH]S + [H]           387.8
benzyl           CS(=O)(=O)CNS(=O)(=O)CCc1ccccc1   CS(=O)(=O)CNS(=O)(=O)[CH]Cc1ccccc1 + [H]   419.1
trifluoromethyl  CS(=O)(=O)CNS(=O)(=O)CC(F)(F)F    CS(=O)(=O)CNS(=O)(=O)[CH]C(F)(F)F + [H]    434.0
cyano            CS(=O)(=O)CNS(=O)(=O)CC#N         CS(=O)(=O)CNS(=O)(=O)[CH]C#N + [H]         407.0
methylsulfonyl   CS(=O)(=O)CNS(=O)(=O)CS(C)(=O)=O  CS(=O)(=O)[CH]S(=O)(=O)NCS(C)(=O)=O + [H]  430.9
cyclopropyl      CS(=O)(=O)CNS(=O)(=O)CC1CC1       CS(=O)(=O)CNS(=O)(=O)[CH]C1CC1 + [H]       410.8
vinyl            C=CCS(=O)(=O)NCS(C)(=O)=O         C=C[CH]S(=O)(=O)NCS(C)(=O)=O + [H]         373.3
aminomethyl      CS(=O)(=O)CNS(=O)(=O)CCN          CS(=O)(=O)CNS(=O)(=O)[CH]CN + [H]          424.6
formyl           CS(=O)(=O)CNS(=O)(=O)CC=O         CS(=O)(=O)CNS(=O)(=O)[CH]C=O + [H]         401.9
methyl           CCS(=O)(=O)NCS(C)(=O)=O           C[CH]S(=O)(=O)NCS(C)(=O)=O + [H]           419.5

substituent      molecule                      product                                bond dissociation enthalpy (kJ/mol)
methoxy          CON1CC(C(=O)O)CC1=O           CON1CC(C(=O)O)[CH]C1=O + [H]           400.7
cyclopropyl      O=C(O)C1CC(=O)N(C2CC2)C1      O=C(O)C1[CH]C(=O)N(C2CC2)C1 + [H]      401.2
methylsulfonyl   CS(=O)(=O)N1CC(C(=O)O)CC1=O   CS(=O)(=O)N1CC(C(=O)O)[CH]C1=O + [H]   401.0
tert-butyl       CC(C)(C)N1CC(C(=O)O)CC1=O     CC(C)(C)N1CC(C(=O)O)[CH]C1=O + [H]     399.9
vinyl            C=CN1CC(C(=O)O)CC1=O          C=CN1CC(C(=O)O)[CH]C1=O + [H]          397.0
isopropyl        CC(C)N1CC(C(=O)O)CC1=O        CC(C)N1CC(C(=O)O)[CH]C1=O + [H]        400.9
dimethylamino    CN(C)N1CC(C(=O)O)CC1=O        CN(C)N1CC(C(=O)O)[CH]C1=O + [H]        401.0
benzyl           O=C(O)C1CC(=O)N(Cc2ccccc2)C1  O=C(O)C1[CH]C(=O)N(Cc2ccccc2)C1 + [H]  401.7
trifluoromethyl  O=C(O)C1CC(=O)N(C(F)(F)F)C1   O=C(O)C1[CH]C(=O)N(C(F)(F)F)C1 + [H]   401.0
methoxycarbonyl  COC(=O)N1CC(C(=O)O)CC1=O      COC(=O)N1CC(C(=O)O)[CH]C1=O + [H]      399.3
carboxy          O=C(O)C1CC(=O)N(C(=O)O)C1     O=C(O)C1[CH]C(=O)N(C(=O)O)C1 + [H]     399.0
ethyl            CCN1CC(C(=O)O)CC1=O           CCN1CC(C(=O)O)[CH]C1=O + [H]           401.2
methylthio       CSN1CC(C(=O)O)CC1=O           CSN1CC(C(=O)O)[CH]C1=O + [H]           400.7
amino            NN1CC(C(=O)O)CC1=O            NN1CC(C(=O)O)[CH]C1=O + [H]            401.8
phenyl           O=C(O)C1CC(=O)N(c2ccccc2)C1   O=C(O)C1[CH]C(=O)N(c2ccccc2)C1 + [H]   398.2
carbamoyl        NC(=O)N1CC(C(=O)O)CC1=O       NC(=O)N1CC(C(=O)O)[CH]C1=O + [H]       399.4
acetyl           CC(=O)N1CC(C(=O)O)CC1=O       CC(=O)N1CC(C(=O)O)[CH]C1=O + [H]       398.8
hydroxy          O=C(O)C1CC(=O)N(O)C1          O=C(O)C1[CH]C(=O)N(O)C1 + [H]          398.3
aminomethyl      NCN1CC(C(=O)O)CC1=O           NCN1CC(C(=O)O)[CH]C1=O + [H]           403.5
hydroxymethyl    O=C(O)C1CC(=O)N(CO)C1         O=C(O)C1[CH]C(=O)N(CO)C1 + [H]         401.2

substituent     molecule                  product                            bond dissociation enthalpy (kJ/mol)
4-cyanophenyl   N#Cc1ccc(CSCc2ccncc2)cc1  N#Cc1ccc([CH]SCc2ccncc2)cc1 + [H]  352.5
2-thienyl       c1csc(CSCc2ccncc2)c1      [CH](SCc1ccncc1)c1cccs1 + [H]      355.5
4-chlorophenyl  Clc1ccc(CSCc2ccncc2)cc1   Clc1ccc([CH]SCc2ccncc2)cc1 + [H]   363.9
acetoxy         CC(=O)OCSCc1ccncc1        CC(=O)O[CH]SCc1ccncc1 + [H]        401.4
benzyl          c1ccc(CCSCc2ccncc2)cc1    [CH](Cc1ccccc1)SCc1ccncc1 + [H]    396.7
H               CSCc1ccncc1               [CH2]SCc1ccncc1 + [H]              395.4
4-pyridyl       c1cc(CSCc2ccncc2)ccn1     [CH](SCc1ccncc1)c1ccncc1 + [H]     365.8